**Conformers (computed, gas phase, atoms numbered as in the SMILES, hydrogens last, from a machine-learned potential, ±0.004 eV)**

**Cc1ccc(NC(=O)NC(C)C)cc1**

conformer: shape, energy above the lowest (eV)
- 1: C4-C5-N6-C7 -56°; C5-N6-C7-O8 -173°; N6-C7-N9-C10 -172°; C7-N9-C10-C11 73°, 0.000
- 2: C4-C5-N6-C7 -60°; C5-N6-C7-O8 -172°; N6-C7-N9-C10 -176°; C7-N9-C10-C11 156°, 0.012
- 3: C4-C5-N6-C7 -14°; C5-N6-C7-O8 2°; N6-C7-N9-C10 -171°; C7-N9-C10-C11 72°, 0.018
- 4: C4-C5-N6-C7 178°; C5-N6-C7-O8 1°; N6-C7-N9-C10 -21°; C7-N9-C10-C11 173°, 0.074
- 5: C4-C5-N6-C7 8°; C5-N6-C7-O8 -1°; N6-C7-N9-C10 6°; C7-N9-C10-C11 -82°, 0.087

**Cc1ccc(NC(=O)NC=O)cc1**

- 1: C4-C5-N6-C7 -1°; C5-N6-C7-O8 0°; N6-C7-N9-C10 1°; C7-N9-C10-O11 0°; hydrogen bond N6-H···O11 1.87 Å, 0.000
- 2: C4-C5-N6-C7 -121°; C5-N6-C7-O8 -180°; N6-C7-N9-C10 -178°; C7-N9-C10-O11 -178°, 0.208
- 3: C4-C5-N6-C7 -170°; C5-N6-C7-O8 -2°; N6-C7-N9-C10 -180°; C7-N9-C10-O11 -179°, 0.221

**Cc1ccc(NC(=O)NCCO)cc1**

- 1: C4-C5-N6-C7 122°; C5-N6-C7-O8 -176°; N6-C7-N9-C10 175°; C7-N9-C10-C11 72°; N9-C10-C11-O12 -81°; hydrogen bond O12-H···O8 1.85 Å, 0.000
- 2: C4-C5-N6-C7 171°; C5-N6-C7-O8 -1°; N6-C7-N9-C10 -30°; C7-N9-C10-C11 101°; N9-C10-C11-O12 -72°; hydrogen bond N6-H···O12 1.94 Å, 0.056
- 3: C4-C5-N6-C7 170°; C5-N6-C7-O8 0°; N6-C7-N9-C10 -170°; C7-N9-C10-C11 -172°; N9-C10-C11-O12 -59°, 0.073
- 4: C4-C5-N6-C7 -169°; C5-N6-C7-O8 0°; N6-C7-N9-C10 171°; C7-N9-C10-C11 -179°; N9-C10-C11-O12 56°, 0.079
- 5: C4-C5-N6-C7 -13°; C5-N6-C7-O8 0°; N6-C7-N9-C10 -169°; C7-N9-C10-C11 82°; N9-C10-C11-O12 59°, 0.084

**Cc1ccc(NC(=O)NCc2ccccc2)cc1**

- 1: C4-C5-N6-C7 166°; C5-N6-C7-O8 3°; N6-C7-N9-C10 -25°; C7-N9-C10-C11 78°; N9-C10-C11-C12 39°, 0.000
- 2: C4-C5-N6-C7 170°; C5-N6-C7-O8 0°; N6-C7-N9-C10 -26°; C7-N9-C10-C11 79°; N9-C10-C11-C12 -143°, 0.001
- 3: C4-C5-N6-C7 178°; C5-N6-C7-O8 -2°; N6-C7-N9-C10 -170°; C7-N9-C10-C11 89°; N9-C10-C11-C12 -68°, 0.002
- 4: C4-C5-N6-C7 -167°; C5-N6-C7-O8 -5°; N6-C7-N9-C10 21°; C7-N9-C10-C11 -76°; N9-C10-C11-C12 -35°, 0.002
- 5: C4-C5-N6-C7 171°; C5-N6-C7-O8 2°; N6-C7-N9-C10 -170°; C7-N9-C10-C11 87°; N9-C10-C11-C12 100°, 0.003

**Cc1ccc(NC(=O)NCl)cc1**

- 1: C4-C5-N6-C7 -174°; C5-N6-C7-O8 -1°; N6-C7-N9-Cl10 -30°, 0.000
- 2: C4-C5-N6-C7 -11°; C5-N6-C7-O8 -2°; N6-C7-N9-Cl10 -171°, 0.159
- 3: C4-C5-N6-C7 53°; C5-N6-C7-O8 175°; N6-C7-N9-Cl10 164°, 0.162
- 4: C4-C5-N6-C7 54°; C5-N6-C7-O8 176°; N6-C7-N9-Cl10 164°, 0.163
- 5: C4-C5-N6-C7 151°; C5-N6-C7-O8 158°; N6-C7-N9-Cl10 -48°, 0.170

**Cc1ccc(NC(=O)NO)cc1**

- 1: C4-C5-N6-C7 -174°; C5-N6-C7-O8 2°; N6-C7-N9-O10 -23°; C7-N9-O10-H20 127°, 0.000
- 2: C4-C5-N6-C7 -174°; C5-N6-C7-O8 4°; N6-C7-N9-O10 177°; C7-N9-O10-H20 -3°; hydrogen bond O10-H···O8 1.91 Å, 0.114
- 3: C4-C5-N6-C7 179°; C5-N6-C7-O8 -4°; N6-C7-N9-O10 -177°; C7-N9-O10-H20 4°; hydrogen bond O10-H···O8 1.91 Å, 0.114
- 4: C4-C5-N6-C7 133°; C5-N6-C7-O8 -172°; N6-C7-N9-O10 -169°; C7-N9-O10-H20 -6°; hydrogen bond O10-H···O8 1.90 Å, 0.123
- 5: C4-C5-N6-C7 -34°; C5-N6-C7-O8 158°; N6-C7-N9-O10 -43°; C7-N9-O10-H20 111°, 0.197